# Conformers, calculated (isolated molecules, atoms numbered as in the SMILES, hydrogens last, from a machine-learned potential, ±0.1 kcal/mol)

## FC(F)(F)O/C=C/C=C/C1CCC1

conformer	shape	ΔE (kcal/mol)
1	F1-C2-O5-C6 179°; C2-O5-C6-C7 -166°; C6-C7-C8-C9 -180°; C8-C9-C10-C11 -127°	0.00
2	F1-C2-O5-C6 -59°; C2-O5-C6-C7 -163°; C6-C7-C8-C9 -179°; C8-C9-C10-C11 133°	1.09
3	F1-C2-O5-C6 -179°; C2-O5-C6-C7 -2°; C6-C7-C8-C9 -180°; C8-C9-C10-C11 -128°	1.23
4	F1-C2-O5-C6 -60°; C2-O5-C6-C7 179°; C6-C7-C8-C9 -180°; C8-C9-C10-C11 -52°	1.93
5	F1-C2-O5-C6 61°; C2-O5-C6-C7 1°; C6-C7-C8-C9 180°; C8-C9-C10-C11 -52°	3.19

## FC(F)(F)O/C=C\C=C\C1CCC1

conformer	shape	ΔE (kcal/mol)
1	F1-C2-O5-C6 180°; C2-O5-C6-C7 -172°; C6-C7-C8-C9 -180°; C8-C9-C10-C11 -127°	0.00
2	F1-C2-O5-C6 -61°; C2-O5-C6-C7 165°; C6-C7-C8-C9 -179°; C8-C9-C10-C11 118°	0.42
3	F1-C2-O5-C6 -60°; C2-O5-C6-C7 -180°; C6-C7-C8-C9 -180°; C8-C9-C10-C11 -54°	1.85
4	F1-C2-O5-C6 61°; C2-O5-C6-C7 -173°; C6-C7-C8-C9 -6°; C8-C9-C10-C11 -127°	2.59